# Proton affinities, computed (gas phase, 298.15 K, machine-learned potential, ±2 kJ/mol)

## C=COCC=CBr

| ion formed | atom | proton affinity (kJ/mol) |
| --- | --- | --- |
| C=C[OH+]CC=CBr | O | 789 |

## CN(C)c1ncccc1Cc1ccccc1

| ion formed | atom | proton affinity (kJ/mol) |
| --- | --- | --- |
| C[NH+](C)c1ncccc1Cc1ccccc1 | N | 982 |
| CN(C)c1[nH+]cccc1Cc1ccccc1 | N | 978 |

## CCCOC(=O)NCSC

| ion formed | atom | proton affinity (kJ/mol) |
| --- | --- | --- |
| CCCOC(=[OH+])NCSC | O | 891 |
| CCCOC(=O)NC[SH+]C | S | 858 |
| CCC[OH+]C(=O)NCSC | O | 806 |

## FC(F)(F)c1cc(Br)[nH]n1

| ion formed | atom | proton affinity (kJ/mol) |
| --- | --- | --- |
| FC(F)(F)c1cc(Br)[nH][nH+]1 | N | 837 |